Computed enthalpies of isomers (gas phase, 298.15 K)

**C13H26 (±0.02 eV)**

| isomer | ΔH relative to the lowest isomer listed (eV) |
| --- | --- |
| CC(C)[C@H]1CC[C@H](C(C)(C)C)CC1 | 0.000 |
| CC(C)(C)[C@@H]1CC[C@@H](C(C)(C)C)C1 | 0.079 |

**C7H10N2O (±0.009 eV)**

| isomer | ΔH relative to the lowest isomer listed (eV) |
| --- | --- |
| C/N=C(\CC#N)CC(C)=O | 0.000 |
| C/N=C(/CC#N)CC(C)=O | 0.027 |

**C5H10BrClO (±0.016 eV)**

| isomer | ΔH relative to the lowest isomer listed (eV) |
| --- | --- |
| OCCCC[C@@H](Cl)Br | 0.000 |
| COC[C@@H](Cl)CCBr | 0.220 |